# Gate cut from lithium fluoride, Li22F22, heated, 1.5 ps at each temperature, calculated

| temperature (K) | bonds left from before heating | pieces | outcome |
| --- | --- | --- | --- |
| 300 | 97% | 1 | bends but holds |
| 700 | 93% | 1 | bends but holds |
| 1100 | 70% | 1 | loses its order |
| 1600 | 44% | 1 | loses its order |
| 2200 | 12% | 1 | loses its order |


# Pyramid cut from magnesium oxide, Mg21O21, heated, 1.5 ps at each temperature

temperature (K)  bonds left from before heating  pieces  outcome
300              97%                             1       holds its shape
700              93%                             1       bends but holds
1100             92%                             1       bends but holds
1600             90%                             1       bends but holds
2200             80%                             1       rearranges


# Starfish cut from calcium oxide, Ca21O21, heated, 1.5 ps at each temperature

temperature (K): 300, 700, 1100, 1600, 2200
bonds left from before heating: 100%, 100%, 100%, 100%, 98%
pieces: 1, 1, 1, 1, 1
outcome: bends but holds, bends but holds, bends but holds, bends but holds, bends but holds


# Windmill cut from copper, Cu34

Root-mean-square spreads of the atoms along three axes (Å): as cut 4.7 × 3.3 × 1.1, relaxed 2.5 × 2.1 × 1.5

Energy released: 22.1 eV, error not measured